# Effects of one substituent, calculated (isolated molecules, 298.15 K, ±0.02 eV)

## Addition of hydrogen cyanide to the carbonyl group with C#N

substituent	molecule	product	reaction enthalpy (eV)
H	CC(CC=O)N(C)C	CC(CC(O)C#N)N(C)C	-0.791
4-pyridyl	CN(C)C(CC=O)Cc1ccncc1	CN(C)C(Cc1ccncc1)CC(O)C#N	-0.771
cyano	CN(C)C(CC#N)CC=O	CN(C)C(CC#N)CC(O)C#N	-0.747
4-methylphenyl	Cc1ccc(CC(CC=O)N(C)C)cc1	Cc1ccc(CC(CC(O)C#N)N(C)C)cc1	-0.689
nitro	CN(C)C(CC=O)C[N+](=O)[O-]	CN(C)C(CC(O)C#N)C[N+](=O)[O-]	-0.658
acetamido	CC(=O)NCC(CC=O)N(C)C	CC(=O)NCC(CC(O)C#N)N(C)C	-0.575

## Bond dissociation enthalpy

substituent	molecule	product	bond dissociation enthalpy (eV)
bromo	O=C(O)CCCBr	[CH2]C(=O)O + [CH2]CBr	3.677
tert-butyl	CC(C)(C)CCCC(=O)O	[CH2]CC(C)(C)C + [CH2]C(=O)O	3.711
H	CCCC(=O)O	[CH2]C + [CH2]C(=O)O	3.714
mercapto	O=C(O)CCCS	[CH2]C(=O)O + [CH2]CS	3.721
methylthio	CSCCCC(=O)O	[CH2]CSC + [CH2]C(=O)O	3.725
ethyl	CCCCCC(=O)O	[CH2]CCC + [CH2]C(=O)O	3.726
isopropyl	CC(C)CCCC(=O)O	[CH2]CC(C)C + [CH2]C(=O)O	3.728
cyanomethyl	N#CCCCCC(=O)O	[CH2]CCC#N + [CH2]C(=O)O	3.733
methylsulfonyl	CS(=O)(=O)CCCC(=O)O	[CH2]CS(C)(=O)=O + [CH2]C(=O)O	3.735
aminomethyl	NCCCCC(=O)O	[CH2]CCN + [CH2]C(=O)O	3.740
allyl	C=CCCCCC(=O)O	[CH2]CCC=C + [CH2]C(=O)O	3.740
benzyl	O=C(O)CCCCc1ccccc1	[CH2]C(=O)O + [CH2]CCc1ccccc1	3.740
cyclopropyl	O=C(O)CCCC1CC1	[CH2]C(=O)O + [CH2]CC1CC1	3.744
methoxycarbonyl	COC(=O)CCCC(=O)O	[CH2]CC(=O)OC + [CH2]C(=O)O	3.747
propargyl	C#CCCCCC(=O)O	C#CCC[CH2] + [CH2]C(=O)O	3.750
methylsulfinyl	CS(=O)CCCC(=O)O	[CH2]CS(C)=O + [CH2]C(=O)O	3.752
peroxycarboxy	O=C(O)CCCC(=O)OO	[CH2]C(=O)O + [CH2]CC(=O)OO	3.752
methoxymethyl	COCCCCC(=O)O	[CH2]CCOC + [CH2]C(=O)O	3.756
chloro	O=C(O)CCCCl	[CH2]C(=O)O + [CH2]CCl	3.757
vinyl	C=CCCCC(=O)O	[CH2]CC=C + [CH2]C(=O)O	3.758
formyl	O=CCCCC(=O)O	[CH2]CC=O + [CH2]C(=O)O	3.759
trifluoromethyl	O=C(O)CCCC(F)(F)F	[CH2]C(=O)O + [CH2]CC(F)(F)F	3.765
acetyl	CC(=O)CCCC(=O)O	[CH2]CC(C)=O + [CH2]C(=O)O	3.772
dimethylamino	CN(C)CCCC(=O)O	[CH2]CN(C)C + [CH2]C(=O)O	3.777
amino	NCCCC(=O)O	[CH2]CN + [CH2]C(=O)O	3.777
phenyl	O=C(O)CCCc1ccccc1	[CH2]C(=O)O + [CH2]Cc1ccccc1	3.780
methoxy	COCCCC(=O)O	[CH2]COC + [CH2]C(=O)O	3.783
4-methoxyphenyl	COc1ccc(CCCC(=O)O)cc1	[CH2]Cc1ccc(OC)cc1 + [CH2]C(=O)O	3.785
carbamoyl	NC(=O)CCCC(=O)O	[CH2]CC(N)=O + [CH2]C(=O)O	3.791
hydroxy	O=C(O)CCCO	[CH2]C(=O)O + [CH2]CO	3.791
nitrooxy	O=C(O)CCCO[N+](=O)[O-]	[CH2]C(=O)O + [CH2]CO[N+](=O)[O-]	3.795
acetoxy	CC(=O)OCCCC(=O)O	[CH2]COC(C)=O + [CH2]C(=O)O	3.798
fluoro	O=C(O)CCCF	[CH2]C(=O)O + [CH2]CF	3.800
ethynyl	C#CCCCC(=O)O	C#CC[CH2] + [CH2]C(=O)O	3.802
acetamido	CC(=O)NCCCC(=O)O	[CH2]CNC(C)=O + [CH2]C(=O)O	3.811
hydroxymethyl	O=C(O)CCCCO	[CH2]C(=O)O + [CH2]CCO	3.821
cyano	N#CCCCC(=O)O	[CH2]CC#N + [CH2]C(=O)O	3.821
dimethoxyphosphoryloxy	COP(=O)(OC)OCCCC(=O)O	[CH2]COP(=O)(OC)OC + [CH2]C(=O)O	3.835
phosphonooxy	O=C(O)CCCOP(=O)(O)O	[CH2]C(=O)O + [CH2]COP(=O)(O)O	3.941
sulfooxy	O=C(O)CCCOS(=O)(=O)O	[CH2]C(=O)O + [CH2]COS(=O)(=O)O	3.993

## Deprotonation enthalpy

substituent	molecule	product	deprotonation enthalpy (eV)
nitro	O=C(C[N+](=O)[O-])NCF	O=C([CH-][N+](=O)[O-])NCF	14.121
formyl	O=CCC(=O)NCF	O=C[CH-]C(=O)NCF	14.346
acetyl	CC(=O)CC(=O)NCF	CC(=O)[CH-]C(=O)NCF	14.495
carboxy	O=C(O)CC(=O)NCF	O=C(O)[CH-]C(=O)NCF	14.530
cyano	N#CCC(=O)NCF	N#C[CH-]C(=O)NCF	14.593
methylsulfonyl	CS(=O)(=O)CC(=O)NCF	CS(=O)(=O)[CH-]C(=O)NCF	14.647
methoxycarbonyl	COC(=O)CC(=O)NCF	COC(=O)[CH-]C(=O)NCF	14.669
carbamoyl	NC(=O)CC(=O)NCF	NC(=O)[CH-]C(=O)NCF	14.805
trifluoromethyl	O=C(CC(F)(F)F)NCF	O=C([CH-]C(F)(F)F)NCF	15.162
methylsulfonyloxy	CS(=O)(=O)OCC(=O)NCF	CS(=O)(=O)O[CH-]C(=O)NCF	15.283
phenyl	O=C(Cc1ccccc1)NCF	O=C([CH-]c1ccccc1)NCF	15.304
propynyl	CC#CCC(=O)NCF	CC#C[CH-]C(=O)NCF	15.322
mercapto	O=C(CS)NCF	O=C([CH-]S)NCF	15.378
diazomethyl	[N-]=[N+]=CCC(=O)NCF	[N-]=[N+]=C[CH-]C(=O)NCF	15.394
vinyl	C=CCC(=O)NCF	C=C[CH-]C(=O)NCF	15.399
methylthio	CSCC(=O)NCF	CS[CH-]C(=O)NCF	15.423
nitrosooxy	O=NOCC(=O)NCF	O=NO[CH-]C(=O)NCF	15.496
bromo	O=C(CBr)NCF	O=C([CH-]Br)NCF	15.517
chloro	O=C(CCl)NCF	O=C([CH-]Cl)NCF	15.569
acetamido	CC(=O)NCC(=O)NCF	CC(=O)N[CH-]C(=O)NCF	15.570
acetoxy	CC(=O)OCC(=O)NCF	CC(=O)O[CH-]C(=O)NCF	15.647
hydroxymethyl	O=C(CCO)NCF	O=C([CH-]CO)NCF	15.652
benzyl	O=C(CCc1ccccc1)NCF	O=C([CH-]Cc1ccccc1)NCF	15.740
tert-butyl	CC(C)(C)CC(=O)NCF	CC(C)(C)[CH-]C(=O)NCF	15.853
cyclopropyl	O=C(CC1CC1)NCF	O=C([CH-]C1CC1)NCF	15.887
hydroxy	O=C(CO)NCF	O=C([CH-]O)NCF	15.904
isopropyl	CC(C)CC(=O)NCF	CC(C)[CH-]C(=O)NCF	15.929
fluoro	O=C(CF)NCF	O=C([CH-]F)NCF	15.950
dimethylamino	CN(C)CC(=O)NCF	CN(C)[CH-]C(=O)NCF	15.959
aminomethyl	NCCC(=O)NCF	NC[CH-]C(=O)NCF	15.986
H	CC(=O)NCF	[CH2-]C(=O)NCF	15.992
ethyl	CCCC(=O)NCF	CC[CH-]C(=O)NCF	16.011
methoxy	COCC(=O)NCF	CO[CH-]C(=O)NCF	16.018
methyl	CCC(=O)NCF	C[CH-]C(=O)NCF	16.035
amino	NCC(=O)NCF	N[CH-]C(=O)NCF	16.055